# Computed isomers of C13H13N3O2S (isolated molecules, 298.15 K, ±1.2 kJ/mol)

isomer	ΔH relative to the lowest isomer listed (kJ/mol)
C=C[C@H]1S[C@@H]1OC(=O)c1ccc([C@H](C)CC#N)nn1	0.0
C=C[C@H]1S[C@@H]1OC(=O)c1ccc([C@@H](C)CC#N)nn1	0.7
C=C[C@H]1S[C@H]1OC(=O)c1ccc([C@H](C)CC#N)nn1	1.0
C=C[C@H]1S[C@H]1OC(=O)c1ccc([C@@H](C)CC#N)nn1	7.2